Computed conformers (isolated molecules, atoms numbered as in the SMILES, hydrogens last, ±0.4 kJ/mol)

CO/C(CC(C)C)=N/CC(F)(F)F:

| conformer | shape | energy above the lowest (kJ/mol) |
| --- | --- | --- |
| 1 | C1-O2-C3-C4 -176°; O2-C3-C4-C5 99°; C3-C4-C5-C6 180°; C3-N8-C9-C10 124°; N8-C9-C10-F11 -61° | 0.0 |
| 2 | C1-O2-C3-C4 178°; O2-C3-C4-C5 -72°; C3-C4-C5-C6 174°; C3-N8-C9-C10 -142°; N8-C9-C10-F11 -61° | 0.0 |
| 3 | C1-O2-C3-C4 -179°; O2-C3-C4-C5 70°; C3-C4-C5-C6 -174°; C3-N8-C9-C10 177°; N8-C9-C10-F11 -61° | 0.1 |
| 4 | C1-O2-C3-C4 -179°; O2-C3-C4-C5 67°; C3-C4-C5-C6 -175°; C3-N8-C9-C10 -97°; N8-C9-C10-F11 63° | 0.9 |
| 5 | C1-O2-C3-C4 -177°; O2-C3-C4-C5 95°; C3-C4-C5-C6 176°; C3-N8-C9-C10 174°; N8-C9-C10-F11 180° | 2.2 |

CC(=O)[C@@H]1CC[C@@H](Cl)[C@H](SCc2n[nH]c(F)n2)C1:

| conformer | shape | energy above the lowest (kJ/mol) |
| --- | --- | --- |
| 1 | C1-C2-C4-C5 -110°; C7-C9-S10-C11 -44°; C9-S10-C11-C12 -62°; S10-C11-C12-N13 106°; C2 on C4 equatorial; Cl8 on C7 equatorial; S10 on C9 equatorial | 0.0 |
| 2 | C1-C2-C4-C5 -155°; C7-C9-S10-C11 -174°; C9-S10-C11-C12 -60°; S10-C11-C12-N13 -98°; C2 on C4 equatorial; Cl8 on C7 equatorial; S10 on C9 equatorial | 2.2 |
| 3 | C1-C2-C4-C5 -88°; C7-C9-S10-C11 -172°; C9-S10-C11-C12 -66°; S10-C11-C12-N13 -105°; C2 on C4 equatorial; Cl8 on C7 equatorial; S10 on C9 equatorial | 4.0 |
| 4 | C1-C2-C4-C5 -154°; C7-C9-S10-C11 126°; C9-S10-C11-C12 -66°; S10-C11-C12-N13 98°; C2 on C4 equatorial; Cl8 on C7 equatorial; S10 on C9 equatorial | 4.7 |
| 5 | C1-C2-C4-C5 -64°; C7-C9-S10-C11 -42°; C9-S10-C11-C12 -63°; S10-C11-C12-N13 -79°; C2 on C4 equatorial; Cl8 on C7 equatorial; S10 on C9 equatorial | 5.0 |